Bonds broken and formed, computed (isolated molecules, 298.15 K, bond dissociation enthalpies in kJ/mol, machine-learned potential, ±2 kJ/mol):

COc1nc(N)c[nH]1 + hydrogen chloride (Cl) → Nc1c[nH]c(OCCl)n1 + hydrogen ([H][H])
Broken: C-H in COc1nc(N)c[nH]1 414, Cl-H in hydrogen chloride (Cl) 431
Formed: C-Cl in Nc1c[nH]c(OCCl)n1 347, H-H in hydrogen ([H][H]) 435
ΔH = 845 - 782 = 63 kJ/mol

OCCC1C=CCC1 + chlorine (ClCl) → OCC(Cl)C1C=CCC1 + hydrogen chloride (Cl)
Broken: C-H in OCCC1C=CCC1 416, Cl-Cl in chlorine (ClCl) 242
Formed: C-Cl in OCC(Cl)C1C=CCC1 366, H-Cl in hydrogen chloride (Cl) 431
ΔH = 658 - 797 = -139 kJ/mol